Heats of reaction (computed, gas phase, 298.15 K, from a machine-learned potential, ±3 kJ/mol)

{"reaction": "CC(C)COC(=O)C(N)C(N)=O + water, O -> CC(C)CO + NC(=O)C(N)C(=O)O", "type": "hydrolysis of the C(=O)-O bond", "delta_h_kj_per_mol": 6.3, "delta_g_kj_per_mol": -0.1, "log10_k": 0.0}
{"reaction": "CC(C)COC(=O)C(N)C(N)=O + methane, C -> CC(C)COC(=O)C(C)N + formamide, NC=O", "type": "exchange of groups with methane", "delta_h_kj_per_mol": 35.1, "delta_g_kj_per_mol": 20.5, "log10_k": -3.6}